Electron affinities of radicals, computed (isolated molecules, 298.15 K, ±0.5 kcal/mol):

radical: anion, electron affinity (kcal/mol)
COC(=O)c1cc(CC2CCC3CCCC3[N]2)ccc1SC: COC(=O)c1cc(CC2CCC3CCCC3[N-]2)ccc1SC, 32.3
CN(C)C1CCC(C[O])C1: CN(C)C1CCC(C[O-])C1, 46.3
COC(=O)C[C](Cc1ccccc1)C(=O)NCF: COC(=O)C[C-](Cc1ccccc1)C(=O)NCF, 48.7
O=C[CH]Cc1cccc(C(=O)O)c1: O=C[CH-]Cc1cccc(C(=O)O)c1, 50.5
[CH2]C(=O)NCC(O)CN[N+](=O)[O-]: [CH2-]C(=O)NCC(O)CN[N+](=O)[O-], 53.4
CS(=O)(=O)CC=N[CH]C(N)=O: CS(=O)(=O)CC=N[CH-]C(N)=O, 54.0
COC(=O)[CH]C(Cc1ccccc1)C(=O)NCF: COC(=O)[CH-]C(Cc1ccccc1)C(=O)NCF, 57.2
O=C([CH]c1ccc(Cl)cc1)ON=CCCl: O=C([CH-]c1ccc(Cl)cc1)ON=CCCl, 58.8
[CH2]S(=O)(=O)CC=NCC(N)=O: [CH2-]S(=O)(=O)CC=NCC(N)=O, 67.2
CS(=O)(=O)[CH]C=NCC(N)=O: CS(=O)(=O)[CH-]C=NCC(N)=O, 71.6
COC(=O)CC(Cc1ccccc1)C(=O)[N]CF: COC(=O)CC(Cc1ccccc1)C(=O)[N-]CF, 75.0
CC(=O)NCC([O])CN[N+](=O)[O-]: CC(=O)NCC([O-])CN[N+](=O)[O-], 75.2
[C]#CC1CC(C(F)(F)F)CO1: [C-]#CC1CC(C(F)(F)F)CO1, 79.3
CS(=O)(=O)CC=NCC([NH])=O: CS(=O)(=O)CC=NCC([NH-])=O, 81.7
[O]C(=O)c1cccc(CCC=O)c1: O=CCCc1cccc(C(=O)[O-])c1, 85.2
CC(=O)[N]CC(O)CN[N+](=O)[O-]: CC(=O)[N-]CC(O)CN[N+](=O)[O-], 85.5